# Calculated conformers (isolated molecules, atoms numbered as in the SMILES, hydrogens last, from a machine-learned potential, ±0.4 kJ/mol)

## C=C[C@@H](OC/C=C\CCl)S(C)(=O)=O

{"conformer": "1", "shape": "C1-C2-C3-O4 153°; C2-C3-O4-C5 -154°; C3-O4-C5-C6 64°; O4-C5-C6-C7 -108°; C6-C7-C8-Cl9 115°", "energy_above_the_lowest_kj_per_mol": 0.00}
{"conformer": "2", "shape": "C1-C2-C3-O4 157°; C2-C3-O4-C5 -149°; C3-O4-C5-C6 -175°; O4-C5-C6-C7 85°; C6-C7-C8-Cl9 -114°", "energy_above_the_lowest_kj_per_mol": 2.13}
{"conformer": "3", "shape": "C1-C2-C3-O4 5°; C2-C3-O4-C5 -149°; C3-O4-C5-C6 -171°; O4-C5-C6-C7 2°; C6-C7-C8-Cl9 107°", "energy_above_the_lowest_kj_per_mol": 3.69}
{"conformer": "4", "shape": "C1-C2-C3-O4 2°; C2-C3-O4-C5 -153°; C3-O4-C5-C6 62°; O4-C5-C6-C7 61°; C6-C7-C8-Cl9 -124°", "energy_above_the_lowest_kj_per_mol": 4.15}
{"conformer": "5", "shape": "C1-C2-C3-O4 3°; C2-C3-O4-C5 -147°; C3-O4-C5-C6 -178°; O4-C5-C6-C7 -132°; C6-C7-C8-Cl9 122°", "energy_above_the_lowest_kj_per_mol": 4.70}

## c1ccc(Cc2csc(C3CC3)n2)cc1

{"conformer": "1", "shape": "C3-C4-C5-C6 101°; C4-C5-C6-C7 -112°; S8-C9-C10-C11 -149°", "energy_above_the_lowest_kj_per_mol": 0.00}
{"conformer": "2", "shape": "C3-C4-C5-C6 71°; C4-C5-C6-C7 105°; S8-C9-C10-C11 -147°", "energy_above_the_lowest_kj_per_mol": 0.13}
{"conformer": "3", "shape": "C3-C4-C5-C6 64°; C4-C5-C6-C7 100°; S8-C9-C10-C11 -154°", "energy_above_the_lowest_kj_per_mol": 0.76}
{"conformer": "4", "shape": "C3-C4-C5-C6 -118°; C4-C5-C6-C7 101°; S8-C9-C10-C11 21°", "energy_above_the_lowest_kj_per_mol": 5.58}